# Reaction thermochemistry (calculated, isolated molecules, 298.15 K, ±0.6 kcal/mol)

{"reaction": "O=C(O)CSCC1CC1 + CN = CNC(=O)CSCC1CC1 + O", "type": "condensation of the acid with methylamine", "reaction_enthalpy_kcal_per_mol": -8.9, "gibbs_energy_of_reaction_kcal_per_mol": -8.3}
{"reaction": "O=C(O)CSCC1CC1 + C = CC1CC1 + CSCC(=O)O", "type": "exchange of groups with methane", "reaction_enthalpy_kcal_per_mol": 4.7, "gibbs_energy_of_reaction_kcal_per_mol": 1.9}